**Computed geometry of COC(=O)COC(=O)CC(F)(F)F, C6H7F3O4 (isolated molecules, Å, at the energy minimum)**

Rotational constants (GHz): 2.154, 0.327, 0.316

20
COC(=O)COC(=O)CC(F)(F)F
C -0.2966 -3.9025 0.0035
O 0.4636 -2.8679 -0.6380
C -0.0967 -1.6575 -0.5846
O -1.1473 -1.4034 -0.0637
C 0.7821 -0.6533 -1.3000
O 0.2313 0.6476 -1.1932
C 0.3416 1.1925 0.0365
O 0.9638 0.7032 0.9347
C -0.4430 2.4768 0.0809
C -0.1244 3.3382 1.2746
F -0.8106 4.4879 1.1919
F -0.4568 2.7611 2.4255
F 1.1707 3.6550 1.3290
H 0.2700 -4.8133 -0.1467
H -1.2808 -3.9789 -0.4498
H -0.4033 -3.6831 1.0620
H 0.8104 -0.8879 -2.3602
H 1.7874 -0.6945 -0.8873
H -0.2586 3.0528 -0.8225
H -1.5029 2.2271 0.1076